Tautomeric equilibria, calculated (gas phase, 298.15 K, ±0.3 to 0.6 kcal/mol)

tautomer A	tautomer B	ΔH (A to B) (kcal/mol)	ΔG (A to B) (kcal/mol)
C#Cc1nc(C(=O)OC)c[nH]1	C#CC1=NC(C(=O)OC)C=N1	23.0	22.9
C#Cc1nc(C(=O)OC)c[nH]1	C#Cc1ncc(C(=O)OC)[nH]1	-2.5	-2.4
C#Cc1nc(C(=O)OC)c[nH]1	C#CC1=NC(=C(O)OC)C=N1	23.0	23.4
CC(=O)NC1CC(S(C)(=O)=O)C(=O)O1	C=C(O)NC1CC(S(C)(=O)=O)C(=O)O1	24.1	25.0
CC(=O)NC1CC(S(C)(=O)=O)C(=O)O1	C=C(O)NC1CC(S(C)(=O)=O)=C(O)O1	42.5	43.4
CC(=O)NC1CC(S(C)(=O)=O)C(=O)O1	CC(O)=NC1CC(S(C)(=O)=O)C(=O)O1	13.7	14.1
CC(=O)NC1CC(S(C)(=O)=O)C(=O)O1	CC(O)=NC1CC(S(C)(=O)=O)=C(O)O1	28.6	29.5
CC(=O)Nc1c[nH]c(F)n1	CC(=O)Nc1cnc(F)[nH]1	2.5	2.5
CC(=O)Nc1c[nH]c(F)n1	CC(O)=Nc1cnc(F)[nH]1	13.0	13.6
CC(=O)Nc1c[nH]c(F)n1	C=C(O)Nc1c[nH]c(F)n1	26.2	26.5
CC(=O)Nc1c[nH]c(F)n1	CC(O)=Nc1c[nH]c(F)n1	6.8	7.7
O=C(O)c1ccc(CO)[nH]1	O=C(O)C1C=CC(CO)=N1	20.7	20.6
O=C(O)c1ccc(CO)[nH]1	OCC1=NC(=C(O)O)C=C1	24.1	24.3
CC(=O)c1ccncc1CN	C=C(O)c1ccncc1CN	6.4	7.4
C=COC(=O)CB(O)O	C=COC(O)=CB(O)O	18.4	18.5
NC(=O)c1cc(S)no1	N=C(O)c1cc(=S)[nH]o1	23.0	23.7
NC(=O)c1cc(S)no1	NC(=O)c1cc(=S)[nH]o1	11.5	11.7
NC(=O)c1cc(S)no1	N=C(O)c1cc(S)no1	12.2	12.6
CSC1CCC(=O)O1	CSC1CC=C(O)O1	24.6	24.2
COCC(=O)Br	COC=C(O)Br	18.2	18.1
CC(C)(F)C[N+](=O)[O-]	CC(C)(F)C=[N+]([O-])O	12.1	12.1